Acidities, calculated (gas phase, 298.15 K, from a machine-learned potential, ±3 kJ/mol)

CC(=O)c1cccc(C(=O)NCC#N)c1:

ion formed: atom; deprotonation enthalpy (kJ/mol)
CC(=O)c1cccc(C(=O)[N-]CC#N)c1: N; 1390
[CH2-]C(=O)c1cccc(C(=O)NCC#N)c1: C; 1473
CC(=O)c1cccc(C(=O)N[CH-]C#N)c1: C; 1483

CC(=O)c1cccc(C(=O)NCC(=O)O)c1:

CC(=O)c1cccc(C(=O)NCC(=O)[O-])c1: O; 1366
CC(=O)c1cccc(C(=O)[N-]CC(=O)O)c1: N; 1376
CC(=O)c1cccc(C(=O)N[CH-]C(=O)O)c1: C; 1461
[CH2-]C(=O)c1cccc(C(=O)NCC(=O)O)c1: C; 1465

CC(=O)c1cccc(C(=O)NCC(C)C)c1:

CC(=O)c1cccc(C(=O)[N-]CC(C)C)c1: N; 1451
[CH2-]C(=O)c1cccc(C(=O)NCC(C)C)c1: C; 1490